Computed reaction enthalpies from bond strengths (gas phase, 298.15 K, bond dissociation enthalpies in kJ/mol, from a machine-learned potential, ±2 kJ/mol):

FCc1ccc(C(F)(F)F)cc1 + chlorine (ClCl) → FCc1ccc(C(F)(F)F)cc1Cl + hydrogen chloride (Cl); broken C-H in FCc1ccc(C(F)(F)F)cc1 473.6, Cl-Cl in chlorine (ClCl) 242.0; formed C-Cl in FCc1ccc(C(F)(F)F)cc1Cl 406.6, H-Cl in hydrogen chloride (Cl) 431.1; ΔH 715.6 - 837.7 = -122.1 kJ/mol